## Geometry, computed (gas phase, Å, at the energy minimum)

### C[Si](C)(C)c1cccc2ncoc12, C10H13NOSi

Rotational constants (GHz): 1.166, 0.566, 0.433

26
C[Si](C)(C)c1cccc2ncoc12 C10H13NOSi
C 1.2144 -2.3833 2.0066
C 0.3358 0.3394 -2.8801
C 0.3253 2.4888 -0.6916
C 1.5473 -2.4909 0.6637
H -0.0296 2.7489 0.3063
H 1.4156 2.5066 -0.6759
C 1.1005 -1.5560 -0.2836
C -0.0065 -0.3992 1.4021
H -0.0012 1.0617 -3.6252
H 1.3954 -1.6957 -1.3155
C -0.7570 0.1548 3.3391
H 2.1666 -3.3129 0.3335
H 1.4262 0.3244 -2.9025
C -2.1773 0.8075 -1.1884
C 0.2962 -0.4587 0.0471
H -0.0236 -0.6438 -3.1865
Si -0.3117 0.8094 -1.1950
N -0.0912 -0.9100 3.6119
H -2.5563 1.0580 -0.1971
C 0.4160 -1.3030 2.3687
H 1.5545 -3.0985 2.7406
O -0.7720 0.5519 2.0364
H -2.5720 1.5392 -1.8951
H -1.3098 0.7729 4.0249
H -2.5705 -0.1725 -1.4612
H -0.0151 3.2610 -1.3832

### O=C(/C=C/[C@@H](O)C(F)F)B(O)O, C5H7BF2O4

Rotational constants (GHz): 1.868, 0.381, 0.344

19
O=C(/C=C/[C@@H](O)C(F)F)B(O)O C5H7BF2O4
C -0.6752 -0.6843 -0.0297
H 0.8832 0.4063 -0.9513
H -1.1003 -2.3591 -1.2615
F -1.4897 -3.1036 1.2016
O 1.5692 3.0032 -0.8024
H -0.7818 4.0414 1.0234
C -0.3911 1.7352 0.2552
H 1.5893 -1.8250 -0.6587
C -0.3004 -3.0762 0.5545
C -0.3264 -2.0410 -0.5592
H -0.0732 -4.0741 0.1847
O 0.8907 -2.0983 -1.2611
B 0.4575 3.0668 -0.0326
H -1.5467 -0.6139 0.6111
O -1.3886 1.8575 0.9609
H 1.9954 3.8572 -0.9066
O 0.0190 4.2192 0.5158
F 0.6538 -2.7360 1.4618
C 0.0152 0.4248 -0.3059

### C/C=C/C=C\C=C/c1ccc([N+](=O)[O-])cc1, C13H13NO2

Rotational constants (GHz): 1.839, 0.157, 0.147

29
C/C=C/C=C\C=C/c1ccc([N+](=O)[O-])cc1 C13H13NO2
C -0.5603 -0.5676 -1.8454
H 1.0205 0.7896 -1.3154
C 1.2215 -0.0121 4.6034
C -0.4009 -1.4706 -0.6997
H 1.1703 1.0465 4.8388
H 0.9071 -1.4647 3.1334
H -0.0187 -1.9519 1.2778
N -1.0937 1.9326 -5.2270
H -0.5540 -2.5211 -0.9172
C 0.8514 -0.4102 3.3768
H 0.6821 2.2650 -3.2852
H 1.7207 -1.9584 5.3463
C -1.7032 -0.0619 -3.9277
H 2.7113 -0.6484 6.0002
H 0.3738 1.5604 2.6546
O -0.3915 2.9297 -5.3119
H -0.3282 1.0221 0.4705
C -0.1207 -1.1338 0.5764
H 1.0646 -0.8565 6.5624
H -2.1258 -1.7612 -2.7042
C -1.5158 -0.8761 -2.8225
C 0.3874 0.5161 2.3641
O -1.9406 1.6057 -6.0460
C -0.9075 1.0662 -4.0590
C 1.7048 -0.9230 5.6817
C 0.0685 1.3919 -3.1302
H -2.4435 -0.2843 -4.6796
C 0.2390 0.5681 -2.0272
C -0.0185 0.2079 1.1120

### CO[C@@H]1C[C@@](S)(C#N)[C@@H]2OCC[C@@H]3NCS[C@H]3[C@@H]2C[C@H]1Cl, C14H21ClN2O2S2

Rotational constants (GHz): 0.313, 0.202, 0.153

42
CO[C@@H]1C[C@@](S)(C#N)[C@@H]2OCC[C@@H]3NCS[C@H]3[C@@H]2C[C@H]1Cl C14H21ClN2O2S2
H 2.1557 1.2674 -1.9141
O -2.4925 -1.2440 2.6033
N 1.1710 2.5415 -3.1927
H -0.6808 -2.3020 -0.6812
C -3.1986 -2.3770 3.0709
C 1.5468 2.2543 0.5784
H -0.7960 1.3838 -1.3026
H -1.4835 -1.2001 -1.7574
N 1.5893 -3.5108 0.4180
H -3.7536 -2.8576 2.2639
H 0.4207 3.2241 -3.1587
C -0.1974 -1.1111 2.2403
H 2.0099 3.6210 -0.9880
C -1.5258 -1.5395 1.6153
H 2.5929 1.9375 0.6361
H -0.3230 -0.0903 2.5972
H 1.0164 -1.0165 -1.6134
C 1.0950 -1.1335 1.4089
C 0.3417 -0.4158 -0.9971
H -2.5194 -3.1035 3.5261
H 1.3699 2.9855 1.3654
H -1.5166 -2.6146 1.4045
C 1.1307 -0.0704 0.2822
H -1.8632 0.2544 0.4703
S 2.5057 -0.8124 2.5515
C 1.2514 2.8649 -0.7775
H 2.0195 0.3688 2.9533
H 1.7289 0.9429 -4.3943
H -3.8949 -2.0217 3.8247
H 0.4995 2.0078 -5.1094
H 2.1809 0.0283 -0.0023
S -0.4808 0.4876 -3.4988
H -0.0406 -1.7443 3.1124
C -0.9328 -1.2495 -0.8195
C -1.8595 -0.8233 0.3141
C 1.3711 -2.4635 0.8583
H 0.2812 3.3681 -0.7463
C 1.2286 1.8520 -1.9105
C 0.0354 0.8657 -1.7841
O 0.7105 1.1428 0.8832
C 0.8516 1.5527 -4.1888
Cl -3.5450 -1.2496 -0.1416